Computed positions (Å) and forces (eV/Å, ±0.009), one bond to hydrogen stretched or pressed. Atoms in the order of the SMILES, hydrogens last

molecule,bond,relaxed length (Å),length (Å),"force on H, away from its neighbour (eV/Å)",energy above the relaxed shape (eV)
Fc1ccc([C@@H]2C=C[C@@H](c3cccs3)C=C2)cc1,C7–H22,1.084,1.409,-4.656,1.025

**Fc1ccc([C@@H]2C=C[C@@H](c3cccs3)C=C2)cc1**

F1: at (-5.149, 3.286, -1.431); force (0.012, -0.013, 0.005)
C2: at (-4.189, 2.477, -0.950); force (-0.025, 0.005, 0.012)
C3: at (-2.934, 2.513, -1.533); force (0.032, -0.010, -0.012)
C4: at (-1.947, 1.675, -1.030); force (0.002, -0.010, -0.004)
C5: at (-2.209, 0.815, 0.037); force (-0.022, 0.004, -0.022)
C6: at (-1.113, -0.091, 0.569); force (-0.174, 0.193, 0.265)
C7: at (0.026, 0.718, 1.120); force (-0.918, 2.599, 2.830)
C8: at (1.288, 0.611, 0.708); force (-0.003, 0.337, 0.325)
C9: at (1.748, -0.359, -0.344); force (-0.032, -0.058, -0.032)
C10: at (2.836, -1.258, 0.185); force (-0.011, 0.001, 0.010)
C11: at (4.129, -1.362, -0.249); force (-0.014, 0.000, 0.006)
C12: at (4.886, -2.319, 0.483); force (0.018, 0.010, -0.019)
C13: at (4.150, -2.923, 1.459); force (-0.041, 0.016, -0.002)
S14: at (2.541, -2.335, 1.495); force (0.011, -0.006, 0.005)
C15: at (0.607, -1.161, -0.906); force (0.025, -0.029, -0.035)
C16: at (-0.654, -1.052, -0.491); force (0.100, 0.045, 0.005)
C17: at (-3.483, 0.808, 0.596); force (0.020, -0.006, -0.012)
C18: at (-4.487, 1.640, 0.107); force (0.000, 0.023, -0.008)
H19: at (-2.745, 3.182, -2.359); force (-0.003, 0.001, 0.006)
H20: at (-0.959, 1.685, -1.472); force (-0.013, 0.008, 0.006)
H21: at (-1.554, -0.669, 1.390); force (0.014, 0.013, -0.019)
H22: at (-0.301, 1.652, 2.123); force (1.071, -3.081, -3.322)
H23: at (2.055, 1.231, 1.156); force (-0.011, -0.035, -0.029)
H24: at (2.215, 0.206, -1.159); force (-0.017, 0.011, 0.003)
H25: at (4.519, -0.771, -1.065); force (0.005, 0.003, -0.002)
H26: at (5.923, -2.546, 0.292); force (0.007, -0.002, 0.000)
H27: at (4.464, -3.679, 2.158); force (0.006, -0.013, 0.011)
H28: at (0.861, -1.878, -1.677); force (-0.005, 0.009, 0.012)
H29: at (-1.419, -1.673, -0.940); force (-0.032, 0.000, 0.006)
H30: at (-3.700, 0.147, 1.424); force (0.000, -0.008, 0.013)
H31: at (-5.479, 1.645, 0.532); force (-0.006, -0.003, 0.001)